Computed reaction enthalpies from bond strengths (isolated molecules, 298.15 K, bond dissociation enthalpies in kJ/mol, machine-learned potential, ±2 kJ/mol):

COC1C=CCCC1 + C -> COC1C=C(C)CCC1 + [H][H]
Broken: C-H in COC1C=CCCC1 457.2, C-H in C 438.0
Formed: C-C in COC1C=C(C)CCC1 423.7, H-H in [H][H] 435.4
ΔH = 895.2 - 859.1 = 36.1 kJ/mol